Calculated positions (Å) and forces (eV/Å, ±0.009), distorted molecules. Atoms in the order of the SMILES, hydrogens last

**CC#C[C@@H]1CC[C@@H](c2ccccc2)C1**

Energy above the relaxed shape: 2.456 eV

30
positions, forces
C -0.295 5.016 -0.100 -0.308 -0.164 -1.169
C 0.410 3.758 0.016 1.687 -2.722 0.370
C 1.011 2.684 0.117 -0.399 1.005 0.520
C 1.764 1.376 0.330 -1.648 1.287 1.408
C 1.915 0.713 -0.945 1.488 1.814 -6.731
C 0.581 0.102 -1.458 -1.772 3.075 1.844
C -0.172 -0.092 -0.096 -1.364 -1.511 0.876
C -0.750 -1.532 0.103 3.564 1.384 -0.553
C -2.021 -1.761 0.418 -2.064 0.581 0.649
C -2.439 -3.060 0.675 -2.387 -1.382 0.165
C -1.609 -4.155 0.554 2.604 8.562 -1.343
C -0.284 -3.832 0.194 -0.698 -7.039 1.115
C 0.139 -2.641 0.019 2.413 6.188 -0.771
C 0.849 0.303 0.998 -0.992 1.604 2.988
H -1.295 4.760 -0.515 0.462 0.604 0.333
H -0.386 5.472 0.881 -0.071 0.296 -0.158
H 0.246 5.655 -0.839 -0.578 -0.197 0.773
H 2.729 1.576 0.847 -0.779 -0.217 -0.237
H 2.678 -0.042 -0.990 0.475 -0.336 0.367
H 2.260 1.572 -1.817 -0.574 -2.401 2.243
H 0.627 -0.809 -2.003 0.309 -0.492 -0.588
H -0.071 0.909 -1.972 1.388 -1.447 0.221
H -1.094 0.538 0.041 1.128 -0.100 -0.504
H -2.708 -0.914 0.529 0.136 -0.449 -0.078
H -3.520 -3.258 0.900 1.120 0.361 -0.080
H -1.924 -5.027 0.671 -2.469 -7.363 1.057
H 0.431 -4.676 0.156 -0.384 0.509 -0.100
H 1.220 -2.405 -0.125 -0.960 -0.396 -0.108
H 0.280 0.782 1.961 1.366 -1.352 -2.148
H 1.518 -0.511 1.361 -0.693 0.296 -0.363

Bond to hydrogen, length, relaxed length, force on H away from its neighbour:
C1–H15 1.113 1.089 -0.678
C1–H16 1.086 1.088 -0.012
C1–H17 1.117 1.088 -0.904
C4–H18 1.113 1.090 -0.825
C5–H19 1.074 1.093 0.558
C5–H20 1.272 1.088 -3.315
C6–H21 1.063 1.088 0.737
C6–H22 1.158 1.088 -1.888
C7–H23 1.125 1.090 -1.042
C9–H24 1.096 1.083 -0.440
C10–H25 1.122 1.080 -1.159
C11–H26 0.935 1.081 7.835
C12–H27 1.107 1.081 -0.633
C13–H28 1.116 1.083 -1.000
C14–H29 1.217 1.088 -2.871
C14–H30 1.114 1.092 -0.750

**CC[C@H]1CC[C@H](c2ccncc2)CC1**

Energy above the relaxed shape: 0.602 eV

33
positions, forces
C 4.008 1.664 0.796 1.458 2.435 0.516
C 3.463 0.414 0.313 -1.150 -2.197 -0.922
C 1.971 0.434 -0.031 -0.062 -0.272 -1.136
C 1.516 -0.892 -0.666 0.335 -0.085 -1.169
C 0.017 -0.909 -1.076 1.846 -0.224 1.318
C -0.794 -0.577 0.147 -1.075 -0.707 1.357
C -2.260 -0.621 -0.179 -1.897 0.401 -0.451
C -2.851 0.258 -1.108 0.959 -0.728 0.922
C -4.206 0.178 -1.382 -0.457 1.180 -1.538
N -5.036 -0.685 -0.841 0.019 -0.594 0.376
C -4.470 -1.548 0.049 -4.051 0.488 -0.872
C -3.205 -1.526 0.400 4.785 -0.294 1.146
C -0.394 0.766 0.807 0.930 -0.564 -2.167
C 1.089 0.754 1.158 0.077 0.602 0.408
H 5.096 1.611 0.993 -0.489 -0.040 -0.231
H 3.849 2.481 0.072 0.137 -0.290 0.129
H 3.578 2.029 1.722 -0.245 -0.160 0.233
H 3.588 -0.396 1.017 0.228 -0.241 0.518
H 3.998 0.071 -0.577 0.013 0.141 -0.064
H 1.858 1.178 -0.845 -0.236 0.099 0.507
H 1.727 -1.718 0.004 -0.074 -0.223 0.357
H 2.127 -1.105 -1.576 -0.283 0.242 0.547
H -0.232 -1.873 -1.501 -0.214 -0.186 0.006
H -0.126 -0.167 -1.813 -0.286 0.875 -0.994
H -0.634 -1.374 0.916 0.060 0.398 -0.487
H -2.251 0.990 -1.603 0.218 0.379 -0.298
H -4.616 0.882 -2.167 0.293 -0.860 1.078
H -5.194 -2.218 0.516 0.384 0.020 -0.154
H -2.818 -2.256 1.125 -0.274 0.327 -0.260
H -0.576 1.537 0.042 -0.022 0.075 0.351
H -0.989 0.960 1.652 -0.817 0.235 1.019
H 1.385 1.760 1.541 -0.262 -0.853 0.138
H 1.242 -0.037 1.925 0.151 0.621 -0.180

Bond to hydrogen, length, relaxed length, force on H away from its neighbour:
C1–H15 1.107 1.089 -0.520
C1–H16 1.103 1.090 -0.319
C1–H17 1.084 1.089 0.242
C2–H18 1.080 1.094 0.545
C2–H19 1.094 1.092 0.014
C3–H20 1.109 1.099 -0.282
C4–H21 1.084 1.096 0.376
C4–H22 1.117 1.092 -0.647
C5–H23 1.083 1.091 0.212
C5–H24 1.056 1.093 1.348
C6–H25 1.119 1.096 -0.610
C8–H26 1.068 1.082 0.520
C9–H27 1.131 1.082 -1.389
C11–H28 1.091 1.083 -0.333
C12–H29 1.099 1.082 -0.485
C13–H30 1.101 1.094 -0.188
C13–H31 1.052 1.091 1.325
C14–H32 1.116 1.091 -0.791
C14–H33 1.112 1.096 -0.545

**c1csc(COCOCc2cccs2)c1**

Energy above the relaxed shape: 2.698 eV

27
positions, forces
C -2.418 0.205 1.227 0.796 -3.723 3.194
C -2.667 1.504 1.200 1.447 -0.785 -5.032
S -2.334 2.049 -0.463 -1.062 1.739 1.602
C -1.958 0.533 -0.977 0.575 -2.506 -1.646
C -1.652 0.314 -2.475 2.838 -3.399 1.553
O -0.283 0.786 -2.767 -2.758 3.544 -0.609
C 0.786 0.037 -2.781 -2.544 -7.083 2.040
O 0.962 -0.596 -1.353 0.328 0.121 -3.405
C 1.402 0.382 -0.504 -1.709 2.884 0.765
C 1.685 -0.217 0.795 3.988 -2.083 -3.818
C 1.333 -0.043 2.005 -6.021 3.996 5.377
C 1.820 -0.798 3.066 3.507 -3.279 -1.443
C 2.817 -1.688 2.514 -2.066 2.623 -0.420
S 2.965 -1.395 0.827 0.224 -0.699 -0.017
C -1.979 -0.425 0.034 -0.811 3.195 -0.652
H -2.407 -0.392 2.224 -0.313 1.110 -1.836
H -2.963 2.155 1.873 -1.237 2.805 3.155
H -2.375 0.750 -3.138 0.135 0.451 -0.321
H -1.546 -0.843 -2.654 -0.763 1.976 0.293
H 0.554 -0.992 -3.368 1.037 2.181 0.934
H 1.637 0.549 -3.065 1.667 1.073 -0.499
H 2.244 0.976 -0.936 -0.264 -0.489 0.411
H 0.550 1.132 -0.300 1.111 -0.615 -0.352
H 0.459 0.693 2.214 1.505 -1.079 -0.317
H 1.574 -0.884 4.098 -0.478 0.531 0.377
H 3.484 -2.398 2.903 0.439 -0.725 0.884
H -1.720 -1.418 -0.075 0.430 -1.762 -0.216

Bond to hydrogen, length, relaxed length, force on H away from its neighbour:
C1–H16 1.162 1.078 -2.148
C2–H17 0.982 1.077 4.395
C5–H18 1.073 1.090 0.291
C5–H19 1.176 1.093 -2.058
C7–H20 1.207 1.092 -2.513
C7–H21 1.033 1.093 2.042
C9–H22 1.117 1.096 -0.618
C9–H23 1.153 1.092 -1.283
C11–H24 1.162 1.080 -1.873
C12–H25 1.064 1.080 0.433
C13–H26 1.049 1.077 1.098
C15–H27 1.032 1.079 1.826

**C#CCCC(=O)[C@@H](O)S(C)(=O)=O**

Energy above the relaxed shape: 11.609 eV

22
positions, forces
C -1.967 -2.900 -0.266 3.763 -44.148 0.736
C -2.031 -1.915 -0.306 -3.667 45.864 1.211
C -2.193 -0.369 0.031 -4.253 -2.012 -12.028
C -1.446 0.480 -1.346 0.846 -19.439 1.514
C 0.018 -0.142 -1.276 1.218 1.298 -0.402
O 0.677 -0.457 -2.240 -0.093 -0.637 -1.118
C 0.949 -0.149 -0.034 -2.242 -2.954 3.629
O 2.220 -0.824 -0.028 -1.773 2.406 -7.032
S 1.049 1.463 0.648 -3.345 4.578 -2.436
C 2.221 1.134 1.810 -1.198 10.209 0.240
O -0.277 1.786 1.302 3.176 -1.029 -1.368
O 1.497 2.494 -0.421 -0.857 -3.715 3.557
H -1.768 -3.988 -0.283 -0.556 1.577 0.078
H -1.946 0.085 0.842 1.834 2.039 5.308
H -3.307 0.076 -0.412 2.577 -1.872 2.118
H -1.773 0.153 -2.252 -1.456 -0.315 -2.268
H -1.286 1.275 -1.128 2.235 17.370 4.112
H 0.447 -0.812 0.746 -0.241 1.458 -0.504
H 2.161 -0.647 -1.224 1.261 -1.449 3.632
H 2.063 0.462 2.446 -2.357 -5.270 5.178
H 3.064 0.915 1.405 5.375 -0.983 -3.039
H 2.341 2.250 2.343 -0.246 -2.977 -1.118

Bond to hydrogen, length, relaxed length, force on H away from its neighbour:
C1–H13 1.106 1.061 -1.652
C3–H14 0.962 1.089 5.910
C3–H15 1.279 1.089 -3.630
C4–H16 1.017 1.087 2.589
C4–H17 0.840 1.092 17.938
C7–H18 1.140 1.092 -1.087
O8–H19 1.210 0.971 -3.862
C10–H20 0.939 1.087 7.678
C10–H21 0.961 1.085 6.223
C10–H22 1.243 1.088 -3.177